## Enthalpies of isomers (calculated, gas phase, 298.15 K)

### C14H19N (±0.011 eV)

isomer: enthalpy above the lowest of these (eV)
- CN(C)/C=C\c1cccc(C2CCC2)c1: 0.176
- CN(C)/C=C/c1cccc(C2CCC2)c1: 0.000

### C3H6FNO3S (±0.018 eV)

- C[S@](=O)[C@@H](NF)C(=O)O: 2.175
- O=CCNS(=O)(=O)CF: 0.912
- C[S@](=O)N(CF)C(=O)O: 0.000

### C4H10N2S2 (±0.008 eV)

- N[C@H]1N[C@@H](S)CCS1: 0.004
- N[C@H]1N[C@H](S)CCS1: 0.000

### C12H12ClFO (±0.011 eV)

- C=C[C@H](CCl)O/C=C/c1ccc(F)cc1: 0.043
- C=C[C@H](CCl)O/C=C\c1ccc(F)cc1: 0.000

### C12H22N2 (±0.01 eV)

- C1CC[C@H]2C[C@H]3NCC[C@@H]3N[C@H]2CC1: 0.081
- C1CC[C@H]2C[C@@H]3NCC[C@H]3N[C@H]2CC1: 0.031
- C1CC[C@H]2C[C@H]3NCC[C@@H]3N[C@@H]2CC1: 0.001
- C1CC[C@H]2C[C@H]3NCC[C@H]3N[C@H]2CC1: 0.000

### C6H9NO2S (±0.009 eV)

- CC(=O)NCC(=O)/C=C/S: 0.071
- CC(=O)NCC(=O)/C=C\S: 0.000

### C13H21N5 (±0.012 eV)

- Cc1cc(N(C)[C@H]2CN[C@@H]3CCCN[C@H]32)ncn1: 0.367
- Cc1cc(N(C)[C@H]2CN[C@H]3CCCN[C@H]23)ncn1: 0.117
- Cc1cc(N(C)[C@H]2CN[C@H]3CCCN[C@@H]23)ncn1: 0.069
- Cc1cc(N(C)[C@H]2CN[C@@H]3CCCN[C@@H]32)ncn1: 0.000

### C7H7NO4 (±0.01 eV)

- C#CC[C@H]1COC(=O)[C@H]1[N+](=O)[O-]: 0.032
- C#CC[C@H]1COC(=O)[C@@H]1[N+](=O)[O-]: 0.000